# Vibrations (calculated, gas phase, harmonic)

## COc1cccc(SC)c1, C8H10OS

Harmonic vibrations (cm^-1): 43, 95, 162, 166, 213, 243, 256, 286, 354, 427, 448, 460, 564, 586, 686, 696, 750, 783, 850, 880, 886, 976, 983, 988, 1010, 1084, 1100, 1133, 1183, 1184, 1217, 1288, 1308, 1356, 1363, 1450, 1477, 1482, 1496, 1507, 1517, 1527, 1627, 1644, 3022, 3046, 3091, 3137, 3148, 3159, 3189, 3208, 3214, 3224
Zero-point energy: 426 kJ/mol
Entropy at 298.15 K (vibrations below 60 cm^-1 counted as 60): 411.7 J/(mol K)
Rotational constants (GHz): 2.208, 0.710, 0.541

## CP(C)c1cccc(C(=O)O)c1, C9H11O2P

Harmonic vibrations (cm^-1): 30, 53, 98, 113, 164, 202, 203, 223, 260, 266, 338, 357, 411, 421, 496, 518, 608, 639, 680, 703, 704, 724, 763, 826, 833, 834, 889, 922, 945, 964, 969, 1009, 1016, 1103, 1123, 1134, 1188, 1221, 1299, 1318, 1329, 1343, 1386, 1452, 1465, 1469, 1478, 1480, 1509, 1622, 1641, 1797, 3029, 3032, 3117, 3117, 3130, 3130, 3177, 3190, 3198, 3221, 3780
Zero-point energy: 476 kJ/mol
Entropy at 298.15 K (vibrations below 60 cm^-1 counted as 60): 460.4 J/(mol K)
Rotational constants (GHz): 1.392, 0.500, 0.406

## CP(C)c1cccc(C=O)c1, C9H11OP

Harmonic vibrations (cm^-1): 28, 106, 114, 123, 200, 216, 233, 241, 266, 282, 333, 392, 434, 445, 532, 658, 678, 702, 703, 732, 799, 828, 879, 905, 925, 934, 938, 968, 1001, 1013, 1022, 1104, 1123, 1188, 1231, 1297, 1316, 1331, 1347, 1412, 1457, 1467, 1469, 1478, 1482, 1506, 1627, 1634, 1754, 2928, 3029, 3031, 3119, 3120, 3129, 3130, 3164, 3175, 3202, 3203
Zero-point energy: 461 kJ/mol
Entropy at 298.15 K (vibrations below 60 cm^-1 counted as 60): 439.3 J/(mol K)
Rotational constants (GHz): 1.518, 0.648, 0.485

## CP(C)c1cccc(CC(=O)O)c1, C10H13O2P

Harmonic vibrations (cm^-1): 8, 30, 33, 74, 107, 144, 199, 206, 234, 244, 265, 296, 348, 406, 429, 443, 494, 540, 596, 634, 678, 701, 710, 724, 772, 803, 828, 884, 890, 894, 924, 928, 946, 961, 968, 1000, 1016, 1103, 1124, 1142, 1189, 1232, 1239, 1304, 1317, 1318, 1328, 1348, 1388, 1452, 1465, 1468, 1477, 1480, 1485, 1514, 1624, 1640, 1815, 3028, 3031, 3083, 3116, 3116, 3128, 3129, 3144, 3163, 3176, 3183, 3201, 3769
Zero-point energy: 551 kJ/mol
Entropy at 298.15 K (vibrations below 60 cm^-1 counted as 60): 492.0 J/(mol K)
Rotational constants (GHz): 1.056, 0.433, 0.352